Reaction thermochemistry (computed, isolated molecules, 298.15 K, machine-learned potential, ±0.9 kcal/mol)

reaction: type, ΔH (kcal/mol)
COc1cccc(NC(=O)CC(C)=O)c1 + NO = COc1cccc(NC(=O)CC(C)=NO)c1 + O: oxime formation, -11.7
COc1cccc(NC(=O)CC(C)=O)c1 + CN = CN=C(C)CC(=O)Nc1cccc(OC)c1 + O: imine formation with methylamine, 0.0
COc1cccc(NC(=O)CC(C)=O)c1 + ClCl = CC(=O)CC(=O)Nc1cccc(OCCl)c1 + Cl: chlorination of a saturated carbon, -29.3
COc1cccc(NC(=O)CC(C)=O)c1 + ClCl = COc1cccc(NC(=O)C(Cl)C(C)=O)c1 + Cl: chlorination of a saturated carbon, -24.3
COc1cccc(NC(=O)CC(C)C)c1 + O[N+](=O)[O-] = COc1ccc([N+](=O)[O-])c(NC(=O)CC(C)C)c1 + O: nitration of the aromatic ring with nitric acid, -32.6
COc1cccc(NC(=O)CC(C)C)c1 + C = CCC + CCC(=O)Nc1cccc(OC)c1: exchange of groups with methane, 4.9
COc1cccc(NC(=O)CC(C)C)c1 + O = CC(C)CC(=O)O + COc1cccc(N)c1: hydrolysis of the C(=O)-N bond, 2.6
COc1cccc(NC(=O)CC(C)C)c1 + ClCl = COc1cccc(NC(=O)CC(C)C)c1Cl + Cl: chlorination of the aromatic ring, -27.9
COc1cccc(NC(=O)CC(N)=O)c1 + O[N+](=O)[O-] = COc1cccc(NC(=O)CC(N)=O)c1[N+](=O)[O-] + O: nitration of the aromatic ring with nitric acid, -23.0
COc1cccc(NC(=O)CC(N)=O)c1 + O[N+](=O)[O-] = COc1cc(NC(=O)CC(N)=O)cc([N+](=O)[O-])c1 + O: nitration of the aromatic ring with nitric acid, -30.6
COc1cccc(NC(=O)CC(N)=O)c1 + ClCl = COc1cccc(NC(=O)C(Cl)C(N)=O)c1 + Cl: chlorination of a saturated carbon, -24.3
COc1cccc(NC(=O)CC(N)=O)c1 + C = CC(N)=O + COc1cccc(NC(C)=O)c1: exchange of groups with methane, 4.9